**Computed conformers (gas phase, atoms numbered as in the SMILES, hydrogens last, ±0.4 kJ/mol)**

C#CON[C@H]1[C@H](NC(=O)Nc2cnno2)NCC[C@@H]1C(=O)NC

conformer	shape	energy above the lowest (kJ/mol)
1	C2-O3-N4-C5 -124°; O3-N4-C5-C6 70°; C5-C6-N7-C8 176°; C6-N7-C8-O9 -7°; N7-C8-N10-C11 -179°; N4 on C5 axial; N7 on C6 axial; C20 on C19 axial; hydrogen bond N7-H···O21 1.82 Å	0.00
2	C2-O3-N4-C5 115°; O3-N4-C5-C6 82°; C5-C6-N7-C8 87°; C6-N7-C8-O9 6°; N7-C8-N10-C11 178°; N4 on C5 equatorial; N7 on C6 equatorial; C20 on C19 equatorial; hydrogen bond N4-H···O9 2.18 Å	0.25
3	C2-O3-N4-C5 118°; O3-N4-C5-C6 164°; C5-C6-N7-C8 72°; C6-N7-C8-O9 -13°; N7-C8-N10-C11 176°; hydrogen bond N4-H···O9 1.93 Å; hydrogen bond N16-H···O21 1.98 Å	8.82
4	C2-O3-N4-C5 -117°; O3-N4-C5-C6 72°; C5-C6-N7-C8 -55°; C6-N7-C8-O9 154°; N7-C8-N10-C11 -179°; N4 on C5 equatorial; N7 on C6 equatorial; C20 on C19 equatorial; hydrogen bond N10-H···N16 2.00 Å	12.41

C#CON[C@H]1[C@@H](NC(=O)Nc2cnno2)NCC[C@H]1C(=O)NC

conformer	shape	energy above the lowest (kJ/mol)
1	C2-O3-N4-C5 -127°; O3-N4-C5-C6 96°; C5-C6-N7-C8 -82°; C6-N7-C8-O9 -22°; N7-C8-N10-C11 179°; N4 on C5 axial; N7 on C6 equatorial; C20 on C19 equatorial; hydrogen bond N4-H···O21 1.95 Å	0.00
2	C2-O3-N4-C5 -132°; O3-N4-C5-C6 100°; C5-C6-N7-C8 -77°; C6-N7-C8-O9 -8°; N7-C8-N10-C11 -2°; N4 on C5 axial; N7 on C6 equatorial; C20 on C19 equatorial; hydrogen bond N4-H···O21 2.00 Å	12.88
3	C2-O3-N4-C5 -132°; O3-N4-C5-C6 60°; C5-C6-N7-C8 -129°; C6-N7-C8-O9 -6°; N7-C8-N10-C11 -171°; N4 on C5 equatorial; N7 on C6 axial; C20 on C19 axial; hydrogen bond N7-H···O21 1.85 Å	19.19
4	C2-O3-N4-C5 102°; O3-N4-C5-C6 76°; C5-C6-N7-C8 -174°; C6-N7-C8-O9 4°; N7-C8-N10-C11 -180°; N4 on C5 axial; N7 on C6 equatorial; C20 on C19 equatorial; hydrogen bond N4-H···N16 2.26 Å; hydrogen bond N7-H···O3 2.05 Å	24.97

C#CON[C@H]1[C@@H](NC(=O)Nc2cnno2)NCC[C@@H]1C(=O)NC

conformer	shape	energy above the lowest (kJ/mol)
1	C2-O3-N4-C5 110°; O3-N4-C5-C6 -83°; C5-C6-N7-C8 -166°; C6-N7-C8-O9 170°; N7-C8-N10-C11 179°; N4 on C5 axial; N7 on C6 equatorial; C20 on C19 axial; hydrogen bond N10-H···N16 2.06 Å	0.00
2	C2-O3-N4-C5 118°; O3-N4-C5-C6 171°; C5-C6-N7-C8 -74°; C6-N7-C8-O9 16°; N7-C8-N10-C11 -177°; N4 on C5 axial; N7 on C6 equatorial; C20 on C19 axial	7.00
3	C2-O3-N4-C5 97°; O3-N4-C5-C6 66°; C5-C6-N7-C8 -81°; C6-N7-C8-O9 22°; N7-C8-N10-C11 -176°; N4 on C5 equatorial; N7 on C6 axial; C20 on C19 equatorial; hydrogen bond N4-H···O9 1.90 Å	12.65
4	C2-O3-N4-C5 96°; O3-N4-C5-C6 83°; C5-C6-N7-C8 -162°; C6-N7-C8-O9 156°; N7-C8-N10-C11 -179°; N4 on C5 axial; N7 on C6 equatorial; C20 on C19 axial; hydrogen bond N7-H···O3 2.16 Å; hydrogen bond N10-H···N16 2.02 Å	17.48
5	C2-O3-N4-C5 114°; O3-N4-C5-C6 -74°; C5-C6-N7-C8 -62°; C6-N7-C8-O9 -11°; N7-C8-N10-C11 179°; N4 on C5 axial; N7 on C6 equatorial; C20 on C19 axial	23.40